Computed deprotonation enthalpies (gas phase, 298.15 K, ±3 kJ/mol)

**C#Cc1cc(CN)c(O)c(C(N)N(C)c2cccn2C=C)c1**

{"ion_formed": "C#Cc1cc(CN)c([O-])c(C(N)N(C)c2cccn2C=C)c1", "atom": "O", "deprotonation_enthalpy_kj_per_mol": 1404}
{"ion_formed": "[C-]#Cc1cc(CN)c(O)c(C(N)N(C)c2cccn2C=C)c1", "atom": "C", "deprotonation_enthalpy_kj_per_mol": 1547}

**C#Cc1cc(CN)cc(SCc2nc[nH]n2)c1N**

{"ion_formed": "C#Cc1cc(CN)cc(SCc2nc[n-]n2)c1N", "atom": "N", "deprotonation_enthalpy_kj_per_mol": 1399}
{"ion_formed": "C#Cc1cc(CN)cc(SCc2nc[nH]n2)c1[NH-]", "atom": "N", "deprotonation_enthalpy_kj_per_mol": 1486}
{"ion_formed": "[C-]#Cc1cc(CN)cc(SCc2nc[nH]n2)c1N", "atom": "C", "deprotonation_enthalpy_kj_per_mol": 1491}

**C#Cc1cc(Cl)c2c(c1C(F)(F)F)COCC2C**

{"ion_formed": "[C-]#Cc1cc(Cl)c2c(c1C(F)(F)F)COCC2C", "atom": "C", "deprotonation_enthalpy_kj_per_mol": 1514}